Computed reaction enthalpies from bond strengths (isolated molecules, 298.15 K, bond dissociation enthalpies in kJ/mol, ±1.9 kJ/mol)

CCC(=O)OC + chloromethane, CCl -> CCOC(=O)CC + hydrogen chloride, Cl; broken C-H in CCC(=O)OC 415.4, C-Cl in chloromethane, CCl 349.7; formed C-C in CCOC(=O)CC 377.1, H-Cl in hydrogen chloride, Cl 431.1; ΔH 765.1 - 808.2 = -43.1 kJ/mol